# Computed proton affinities (isolated molecules, 298.15 K, ±2 kJ/mol)

## CC(F)OC(F)(F)F

ion formed	atom	proton affinity (kJ/mol)
CC(F)[OH+]C(F)(F)F	O	665

## COc1cccc(Cl)n1

ion formed	atom	proton affinity (kJ/mol)
COc1cccc(Cl)[nH+]1	N	907
C[OH+]c1cccc(Cl)n1	O	760